Calculated proton affinities (isolated molecules, 298.15 K, machine-learned potential, ±0.5 kcal/mol):

**NCC1CCCC(S)N1**

ion formed	atom	proton affinity (kcal/mol)
NCC1CCCC(S)[NH2+]1	N	232.1
[NH3+]CC1CCCC(S)N1	N	224.1

**C=CCCC(=O)C=C**

ion formed	atom	proton affinity (kcal/mol)
C=CCCC(=[OH+])C=C	O	206.9

**FC(F)(F)c1cccnc1-c1ccccc1**

ion formed	atom	proton affinity (kcal/mol)
FC(F)(F)c1ccc[nH+]c1-c1ccccc1	N	222.1

**O=C(O)c1cccc(C=CCCO)c1**

ion formed	atom	proton affinity (kcal/mol)
OCCC=Cc1cccc(C(O)=[OH+])c1	O	200.3
O=C(O)c1cccc(C=CCC[OH2+])c1	O	193.1

**N#CCNC(=O)C(N)CS**

ion formed	atom	proton affinity (kcal/mol)
N#CCNC(=O)C([NH3+])CS	N	212.7
N#CCNC(=[OH+])C(N)CS	O	206.3

**CC(=O)CCCN(C)C**

ion formed	atom	proton affinity (kcal/mol)
CC(=O)CCC[NH+](C)C	N	240.1

**O=C1CCC(Cl)CC1O**

ion formed	atom	proton affinity (kcal/mol)
OC1CC(Cl)CCC1=[OH+]	O	199.9

**O=C(OCc1ccccc1)c1cccc(F)c1**

ion formed	atom	proton affinity (kcal/mol)
[OH+]=C(OCc1ccccc1)c1cccc(F)c1	O	205.0
O=C([OH+]Cc1ccccc1)c1cccc(F)c1	O	184.2